# Reaction enthalpies from bond strengths, computed (isolated molecules, 298.15 K, bond dissociation enthalpies in kcal/mol, from a machine-learned potential, ±0.5 kcal/mol)

CN(CN)C(=O)CC#N + F -> CN(CN)C(=O)CF + C#N
Broken: C-C in CN(CN)C(=O)CC#N 115.9, F-H in F 136.3
Formed: C-F in CN(CN)C(=O)CF 106.4, C-H in C#N 126.3
ΔH = 252.2 - 232.7 = 19.5 kcal/mol